# Conformers, computed (gas phase, atoms numbered as in the SMILES, hydrogens last, ±0.4 kJ/mol)

## NN[C@]1(OC(F)(F)F)NCC[C@H](/C=C\C=N\O)S1

| conformer | shape | relative energy (kJ/mol) |
| --- | --- | --- |
| 1 | H19-N1-N2-C3 35°; N1-N2-C3-O4 -53°; N2-C3-O4-C5 -77°; C3-O4-C5-F6 -78°; C11-C12-C13-C14 134°; N2 on C3 axial; O4 on C3 equatorial; C13 on C12 axial | 0.0 |
| 2 | H19-N1-N2-C3 37°; N1-N2-C3-O4 -59°; N2-C3-O4-C5 167°; C3-O4-C5-F6 161°; C11-C12-C13-C14 120°; N2 on C3 axial; O4 on C3 equatorial; C13 on C12 axial | 3.6 |
| 3 | H19-N1-N2-C3 36°; N1-N2-C3-O4 -60°; N2-C3-O4-C5 167°; C3-O4-C5-F6 162°; C11-C12-C13-C14 152°; N2 on C3 axial; O4 on C3 equatorial; C13 on C12 axial | 8.3 |
| 4 | H19-N1-N2-C3 -41°; N1-N2-C3-O4 -68°; N2-C3-O4-C5 -50°; C3-O4-C5-F6 80°; C11-C12-C13-C14 115° | 13.2 |
| 5 | H19-N1-N2-C3 45°; N1-N2-C3-O4 -77°; N2-C3-O4-C5 40°; C3-O4-C5-F6 176°; C11-C12-C13-C14 151°; N2 on C3 axial; O4 on C3 equatorial; C13 on C12 axial | 16.1 |

## C=CCNC(=O)[C@H](CN)C(C)(C)C

| conformer | shape | relative energy (kJ/mol) |
| --- | --- | --- |
| 1 | C1-C2-C3-N4 -121°; C2-C3-N4-C5 -92°; C3-N4-C5-O6 -4°; N4-C5-C7-C8 -128°; C5-C7-C8-N9 57° | 0.0 |
| 2 | C1-C2-C3-N4 -120°; C2-C3-N4-C5 -83°; C3-N4-C5-O6 -4°; N4-C5-C7-C8 31°; C5-C7-C8-N9 -68°; hydrogen bond N4-H···N9 2.00 Å | 0.8 |
| 3 | C1-C2-C3-N4 5°; C2-C3-N4-C5 -105°; C3-N4-C5-O6 -1°; N4-C5-C7-C8 -127°; C5-C7-C8-N9 60° | 1.6 |
| 4 | C1-C2-C3-N4 -122°; C2-C3-N4-C5 -122°; C3-N4-C5-O6 1°; N4-C5-C7-C8 -128°; C5-C7-C8-N9 59° | 1.9 |
| 5 | C1-C2-C3-N4 121°; C2-C3-N4-C5 150°; C3-N4-C5-O6 -8°; N4-C5-C7-C8 -67°; C5-C7-C8-N9 81°; hydrogen bond N4-H···N9 2.13 Å | 3.9 |

## C1C[C@H]2CSCO[C@H]2C1

| conformer | shape | relative energy (kJ/mol) |
| --- | --- | --- |
| 1 | C2 on C3 axial; C9 on C8 equatorial | 0.0 |
| 2 | differs in other angles | 10.9 |